**Bond dissociation enthalpies of CN(C)C1CCN(C(C)(C)C)C(=O)C1 (computed, isolated molecules, 298.15 K, machine-learned potential, ±0.6 kcal/mol)**

bond: radicals formed | bond dissociation enthalpy (kcal/mol)
C-H: [CH2]C(C)(C)N1CCC(N(C)C)CC1=O + hydrogen atom, [H] | 102.0
C-H: CN(C)C1[CH]CN(C(C)(C)C)C(=O)C1 + hydrogen atom, [H] | 100.1
C-H: CN(C)C1[CH]C(=O)N(C(C)(C)C)CC1 + hydrogen atom, [H] | 93.7
C-H: [CH2]N(C)C1CCN(C(C)(C)C)C(=O)C1 + hydrogen atom, [H] | 92.2
C-H: CN(C)[C]1CCN(C(C)(C)C)C(=O)C1 + hydrogen atom, [H] | 91.6
C-H: CN(C)C1C[CH]N(C(C)(C)C)C(=O)C1 + hydrogen atom, [H] | 90.4
C-N: CN(C)C1CC[N]C(=O)C1 + tert-butyl radical, C[C](C)C | 85.4
C-C: C[C](C)N1CCC(N(C)C)CC1=O + methyl radical, [CH3] | 82.1
C-N: methyl radical, [CH3] + C[N]C1CCN(C(C)(C)C)C(=O)C1 | 77.2
C-N: C[N]C + CC(C)(C)N1CC[CH]CC1=O | 77.1